Conformers (computed, gas phase, atoms numbered as in the SMILES, hydrogens last, ±0.1 kcal/mol)

CO[C@@H]1CCC(=O)[C@H](CN)C1:

conformer: shape | energy above the lowest (kcal/mol)
1: C1-O2-C3-C4 -163°; C6-C8-C9-N10 65°; C8-C9-N10-H23 -74° | 0.00
2: C1-O2-C3-C4 -75°; C6-C8-C9-N10 66°; C8-C9-N10-H23 169° | 0.03
3: C1-O2-C3-C4 -167°; C6-C8-C9-N10 -65°; C8-C9-N10-H23 76° | 0.34
4: C1-O2-C3-C4 -164°; C6-C8-C9-N10 64°; C8-C9-N10-H23 58° | 0.82
5: C1-O2-C3-C4 -76°; C6-C8-C9-N10 -64°; C8-C9-N10-H23 -61° | 1.22

COC(=O)/N=C/C=C/C#N:

1: C1-O2-C3-O4 -1°; O2-C3-N5-C6 -151°; N5-C6-C7-C8 -179° | 0.00
2: C1-O2-C3-O4 0°; O2-C3-N5-C6 180°; N5-C6-C7-C8 180° | 0.11
3: C1-O2-C3-O4 1°; O2-C3-N5-C6 151°; N5-C6-C7-C8 4° | 1.57
4: C1-O2-C3-O4 -180°; O2-C3-N5-C6 179°; N5-C6-C7-C8 180° | 4.42
5: C1-O2-C3-O4 -180°; O2-C3-N5-C6 179°; N5-C6-C7-C8 0° | 6.35

COC(=O)/N=C\C=C\C#N:

1: C1-O2-C3-O4 -1°; O2-C3-N5-C6 108°; N5-C6-C7-C8 -178° | 0.00
2: C1-O2-C3-O4 0°; O2-C3-N5-C6 94°; N5-C6-C7-C8 40° | 2.31
3: C1-O2-C3-O4 -179°; O2-C3-N5-C6 124°; N5-C6-C7-C8 -178° | 4.37

CC(=O)CCCCc1ccncc1:

1: C1-C2-C4-C5 -172°; C2-C4-C5-C6 71°; C4-C5-C6-C7 -178°; C5-C6-C7-C8 -63°; C6-C7-C8-C9 104° | 0.00
2: C1-C2-C4-C5 -173°; C2-C4-C5-C6 72°; C4-C5-C6-C7 -177°; C5-C6-C7-C8 -179°; C6-C7-C8-C9 -82° | 0.03
3: C1-C2-C4-C5 -176°; C2-C4-C5-C6 70°; C4-C5-C6-C7 -177°; C5-C6-C7-C8 61°; C6-C7-C8-C9 33° | 0.16
4: C1-C2-C4-C5 -180°; C2-C4-C5-C6 179°; C4-C5-C6-C7 180°; C5-C6-C7-C8 -180°; C6-C7-C8-C9 88° | 0.43
5: C1-C2-C4-C5 -177°; C2-C4-C5-C6 -177°; C4-C5-C6-C7 -179°; C5-C6-C7-C8 66°; C6-C7-C8-C9 78° | 0.46

O=CCC(=O)c1ccc(F)cc1:

1: O1-C2-C3-C4 114°; C2-C3-C4-O5 96°; C3-C4-C6-C7 7° | 0.00
2: O1-C2-C3-C4 -128°; C2-C3-C4-O5 -1°; C3-C4-C6-C7 -1° | 0.64
3: O1-C2-C3-C4 7°; C2-C3-C4-O5 102°; C3-C4-C6-C7 6° | 1.31

c1ccc2cc(CNc3ccncn3)ccc2c1:

1: C5-C6-C7-N8 -9°; C6-C7-N8-C9 -76°; C7-N8-C9-C10 4° | 0.00
2: C5-C6-C7-N8 -116°; C6-C7-N8-C9 -96°; C7-N8-C9-C10 172° | 0.30
3: C5-C6-C7-N8 115°; C6-C7-N8-C9 94°; C7-N8-C9-C10 -170° | 0.31
4: C5-C6-C7-N8 -112°; C6-C7-N8-C9 -174°; C7-N8-C9-C10 -172° | 0.57
5: C5-C6-C7-N8 -96°; C6-C7-N8-C9 79°; C7-N8-C9-C10 -165° | 0.71